## Computed geometry (gas phase, Å, at the energy minimum)

30
C12H15NO2
H -0.110 -0.051 1.672
C -0.501 -0.722 0.906
C -1.538 3.667 -1.434
H 1.849 -3.235 1.298
H 1.950 -1.573 1.877
H -2.558 2.698 -3.055
H -0.459 -2.849 0.519
C 0.010 -2.127 1.185
C 1.989 -1.748 -0.275
H -1.590 -0.700 0.965
H 0.449 2.101 0.817
H 1.805 -0.025 -1.573
H -1.912 4.651 -1.676
H -0.406 4.336 0.263
O -1.181 -3.513 2.639
H -1.695 0.454 -2.499
C 1.525 -2.213 1.102
H 3.077 -1.783 -0.323
H 1.928 0.363 0.135
H -0.454 -0.953 -1.221
C -0.208 2.223 -0.034
C 1.488 -0.341 -0.578
C -1.900 2.571 -2.207
O -0.032 -1.891 3.504
H 1.617 -2.438 -1.038
C -1.413 1.306 -1.892
C -0.562 1.114 -0.805
N -0.438 -2.547 2.556
C -0.037 -0.262 -0.480
C -0.691 3.489 -0.345

Structure: O=[N+]([O-])[C@@H]1CCC[C@H](c2ccccc2)C1

25
C6H9N5O3S2
H -1.226 -0.260 -4.984
N -0.036 -0.619 1.339
H -0.863 -1.189 1.231
C -0.262 0.837 1.371
C 0.758 -0.939 -1.228
H -2.342 0.355 0.939
C 0.345 1.401 2.661
H 1.375 1.076 2.788
N -0.492 -0.616 -1.473
H -1.992 2.085 1.040
C 0.056 -0.638 -3.682
S 1.206 -1.202 0.489
O -0.288 -0.488 -4.963
S -2.116 1.142 3.264
H 0.164 1.305 0.483
H 0.299 2.490 2.640
C -1.759 1.110 1.461
O 1.234 -2.612 0.671
N -0.857 -0.457 -2.756
H 2.126 -1.123 -4.152
N -0.481 0.914 3.759
H -0.319 -0.083 3.854
N 1.746 -1.133 -2.122
C 1.390 -0.982 -3.372
O 2.334 -0.375 0.744

Structure: O=S(=O)(N[C@@H]1CNSC1)c1ncc(O)nn1

26
C10H14O2
H 0.270 3.941 3.189
H 0.149 -2.450 -1.369
C -2.121 -1.383 -4.858
H 1.928 -1.125 2.714
O 0.761 2.023 2.800
O -0.737 -2.674 -3.417
C 0.705 -1.404 0.367
H -0.807 0.452 -0.868
C 0.855 3.147 3.643
C 0.076 -1.521 -0.826
H -2.048 -2.250 -5.507
C -0.701 -0.465 -1.433
C -1.320 -0.500 -2.634
H 2.541 1.216 3.453
H 0.226 0.666 0.927
C -1.325 -1.623 -3.598
H 0.456 2.930 4.638
C 1.487 0.935 3.312
H -1.875 0.378 -2.941
C 1.402 -0.233 2.390
H -3.165 -1.192 -4.608
C 0.739 -0.237 1.225
H 1.254 -2.267 0.729
H -1.746 -0.499 -5.374
H 1.102 0.654 4.302
H 1.893 3.478 3.745

Structure: COC/C=C/C=C\C=C/C(C)=O

26
C10H14O2
C 0.982 -2.177 0.526
H -0.491 -0.011 -0.424
H 1.559 1.501 2.721
H 1.429 -3.132 0.776
H 3.173 2.163 3.064
C 1.547 -1.018 1.179
C 3.160 0.065 2.745
C 2.617 1.446 2.468
H -2.375 3.294 -1.587
H 2.718 1.692 1.411
H -3.614 -0.030 -1.943
C -0.044 -2.159 -0.354
H -3.856 2.336 -1.802
H -0.371 -3.106 -0.768
C -0.765 -0.986 -0.804
H -2.476 0.162 -3.276
C -2.797 2.416 -2.065
H 1.123 -0.049 0.948
H -2.068 -2.026 -2.084
C 2.566 -1.094 2.055
O -2.075 1.298 -1.604
C -2.549 0.108 -2.180
H 3.010 -2.050 2.307
O 4.079 -0.103 3.528
H -2.712 2.520 -3.151
C -1.772 -1.062 -1.684

Structure: COC/C=C/C=C\C=C\C(C)=O

26
C7H14N2O3
C 2.164 -1.807 -1.249
H -2.966 -0.281 -0.425
H -1.952 0.648 -1.541
O -1.707 -2.281 -1.364
H 2.302 0.269 -1.667
H -0.865 0.528 2.457
H -1.354 2.591 1.370
H 3.290 0.400 0.952
H 1.927 -0.707 1.065
C -1.934 0.011 -0.655
O 0.146 -1.016 -0.973
C -1.192 -1.256 -1.034
N 0.937 -2.159 -1.281
H -0.961 -0.992 1.565
C 2.711 -0.445 -0.951
O 1.539 1.228 0.442
H -2.942 2.032 0.803
H -2.452 -0.126 1.989
H 3.789 -0.471 -1.094
H 2.832 -2.631 -1.469
N -1.295 0.736 0.428
H 0.619 0.953 0.280
C -1.406 -0.004 1.678
H -1.729 2.623 -0.356
C -1.869 2.065 0.568
C 2.368 0.093 0.462

Structure: CN(C)CC(=O)O/N=C\CCO

26
C9H14O3
C 0.605 -0.559 4.071
C -1.078 1.169 -2.993
O 1.732 -0.296 -0.084
C -0.386 0.521 -0.742
H -2.323 1.066 -5.311
H 1.273 -1.056 4.774
C 0.604 0.002 0.248
C -0.075 0.655 -2.032
O -2.208 1.487 -2.719
C 1.144 -2.283 2.333
H -1.378 0.791 -0.400
H 1.830 -2.776 3.020
H 0.587 0.503 4.316
H 1.493 -2.462 1.318
H -1.818 2.724 -4.950
H 0.907 0.393 -2.399
H -0.903 1.759 -6.144
H 2.050 -0.356 2.500
H -0.093 0.932 1.995
C -1.469 1.732 -5.220
H -0.865 -0.593 1.660
H 0.163 -2.749 2.451
O -0.561 1.239 -4.228
C 1.058 -0.792 2.636
H -0.399 -0.958 4.227
C 0.111 -0.095 1.671

Structure: COC(=O)/C=C/C(=O)CC(C)C